**Computed geometry and vibrations (isolated molecules, Å, at the energy minimum)**

FC(F)COCOCc1ccc(Cl)cc1, C10H11ClF2O2

Frequencies (harmonic, cm-1): 33, 38, 49, 50, 70, 118, 156, 194, 222, 255, 294, 329, 361, 413, 420, 429, 440, 505, 531, 578, 626, 641, 674, 732, 816, 846, 853, 931, 950, 968, 986, 1006, 1014, 1037, 1096, 1118, 1121, 1124, 1141, 1158, 1182, 1195, 1202, 1238, 1271, 1291, 1313, 1332, 1346, 1363, 1399, 1409, 1435, 1444, 1473, 1495, 1508, 1518, 1532, 1622, 1647, 3024, 3032, 3036, 3095, 3097, 3099, 3120, 3182, 3182, 3212, 3213
Zero-point energy: 525.3 kJ/mol
Entropy at 298.15 K (vibrations below 60 cm^-1 counted as 60): 506.4 J/(mol K)
Rotational constants (GHz): 0.669, 0.396, 0.291

26
FC(F)COCOCc1ccc(Cl)cc1
F -1.5592 -0.4564 -2.8492
C -0.6685 0.3635 -2.2306
F -0.4481 1.4156 -3.0560
C 0.6065 -0.4024 -2.0051
O 1.4857 0.4418 -1.2923
C 2.5471 -0.2515 -0.7026
O 2.1566 -1.0830 0.3510
C 1.6419 -0.3753 1.4740
C 0.1677 -0.0836 1.3698
C -0.3213 1.2122 1.4978
C -1.6852 1.4747 1.4154
C -2.5615 0.4222 1.1917
Cl -4.2592 0.7360 1.0766
C -2.0972 -0.8813 1.0558
C -0.7336 -1.1256 1.1530
H -1.1126 0.7366 -1.3091
H 0.3680 -1.2993 -1.4321
H 1.0304 -0.6852 -2.9727
H 3.0378 -0.9076 -1.4238
H 3.2325 0.5212 -0.3505
H 1.8318 -1.0197 2.3317
H 2.1978 0.5563 1.6143
H 0.3678 2.0325 1.6503
H -2.0653 2.4808 1.5107
H -2.7967 -1.6851 0.8810
H -0.3633 -2.1374 1.0507

O=[N+]([O-])c1cnc(Cc2ccccc2)nc1, C11H9N3O2

Frequencies (harmonic, cm-1): 20, 26, 34, 56, 104, 192, 207, 287, 293, 383, 393, 407, 410, 461, 490, 528, 589, 628, 644, 678, 709, 750, 763, 783, 836, 859, 868, 884, 937, 945, 988, 990, 999, 1006, 1019, 1048, 1050, 1096, 1146, 1171, 1174, 1200, 1222, 1224, 1287, 1293, 1334, 1344, 1365, 1388, 1421, 1462, 1484, 1490, 1532, 1577, 1621, 1634, 1640, 1652, 3080, 3142, 3177, 3180, 3189, 3198, 3208, 3212, 3212
Zero-point energy: 494.2 kJ/mol
Entropy at 298.15 K (vibrations below 60 cm^-1 counted as 60): 475.8 J/(mol K)
Rotational constants (GHz): 1.297, 0.250, 0.246

25
O=[N+]([O-])c1cnc(Cc2ccccc2)nc1
O 1.3152 4.3860 2.3914
N 0.3466 3.6704 2.5965
O -0.6717 4.0078 3.1809
C 0.4113 2.3003 2.1034
C 1.5326 1.8462 1.4304
N 1.5934 0.5970 0.9796
C 0.5281 -0.1819 1.2110
C 0.5703 -1.5735 0.6515
C 0.0001 -1.5764 -0.7486
C -1.3652 -1.7669 -0.9536
C -1.8966 -1.7263 -2.2378
C -1.0672 -1.4905 -3.3290
C 0.2954 -1.2957 -3.1303
C 0.8257 -1.3364 -1.8457
N -0.5888 0.1786 1.8571
C -0.6458 1.4291 2.3042
H 2.3793 2.4954 1.2600
H -0.0154 -2.2253 1.2958
H 1.6045 -1.9099 0.6350
H -2.0110 -1.9435 -0.1037
H -2.9562 -1.8796 -2.3857
H -1.4796 -1.4609 -4.3275
H 0.9456 -1.1128 -3.9741
H 1.8847 -1.1784 -1.6896
H -1.5353 1.7471 2.8290